# Computed geometry (gas phase, Å, at the energy minimum)

## CC(=O)O[C@@H](O)[C@@H](O)Cc1ccc([N+](=O)[O-])cc1, C11H13NO6

31
CC(=O)O[C@@H](O)[C@@H](O)Cc1ccc([N+](=O)[O-])cc1 C11H13NO6
H -0.0400 -2.8275 -0.3556
C 1.4721 -0.7992 -1.3617
C -2.7575 -1.3195 -1.6526
H 0.1281 0.6936 0.6119
O 1.4587 1.9268 -0.3613
C 1.6803 2.3484 3.8440
H 2.7165 2.6698 3.7556
H 1.6698 1.4076 4.3891
N -4.2120 -1.4904 -1.7477
H -0.3220 0.7975 -2.6048
H -2.7912 0.4990 -2.7734
C 1.9346 -0.3532 0.0202
H 2.9969 -0.0953 -0.0349
O -4.7050 -2.4699 -1.2071
H 1.1045 3.1000 4.3711
H 1.9891 -1.1204 1.7946
H 0.8837 2.6522 -0.0925
O 1.7201 1.1399 1.8243
C -2.0133 -2.2709 -0.9714
H 1.7978 -0.0526 -2.0837
H 1.9927 -1.7314 -1.5828
H -2.5108 -3.1167 -0.5240
C 1.1971 0.8803 0.5007
C 1.1146 2.1546 2.4727
O 1.7249 -1.4227 0.9219
C -0.7978 -0.0617 -2.1518
O 0.2408 2.8194 1.9718
C -0.6385 -2.1032 -0.8881
C -0.0156 -0.9977 -1.4737
C -2.1746 -0.2139 -2.2497
O -4.8438 -0.6428 -2.3614

Rotational constants (GHz): 0.720, 0.201, 0.185

## CC(=O)OC[C@@H](O)[C@H](O)Br, C5H9BrO4

19
CC(=O)OC[C@@H](O)[C@H](O)Br C5H9BrO4
O -0.1852 0.7828 2.0000
O 1.6462 0.9652 0.0867
H -1.2903 2.1457 0.9919
C -0.6367 1.3025 0.7703
H 0.3436 1.9234 -1.0951
C -0.0327 -1.5590 -0.2787
H -2.0966 -0.2733 0.6132
C -1.4608 0.3140 -0.0486
H 1.4685 -1.7833 -1.7422
Br 1.0227 3.6387 0.5590
O -0.0475 -1.7335 0.9191
H 1.7024 0.7535 1.0297
H -0.1665 -0.1820 1.9130
H -2.0788 0.8626 -0.7540
C 0.5685 1.8031 -0.0411
C 0.7128 -2.4016 -1.2614
H 1.1830 -3.2299 -0.7448
H 0.0360 -2.7647 -2.0308
O -0.6885 -0.5640 -0.8863

Rotational constants (GHz): 2.181, 0.449, 0.429

## CC(=O)OC[C@@H](O)[C@@H](O)C#N, C6H9NO4

20
CC(=O)OC[C@@H](O)[C@@H](O)C#N C6H9NO4
H -1.4952 -0.9169 -0.5625
C -1.1646 1.2054 -0.3636
H 2.6517 -2.5129 -0.0409
O 0.4177 -0.4834 -1.2331
C -0.9608 -0.1237 -1.0819
C 2.3658 -1.6179 -0.5814
H -1.3544 -0.0234 -2.0885
H 2.5447 -1.7255 -1.6467
H -2.9390 0.9111 0.3209
O -2.5503 1.4711 -0.3602
N 1.9609 1.2847 1.2208
H -0.8403 -0.6052 1.6047
H -0.6848 2.0074 -0.9246
C 0.8060 1.2610 1.1744
O 0.3015 -1.7238 0.6382
H -1.0181 2.1949 1.4997
C 0.9317 -1.3119 -0.3105
O -1.2548 0.2348 1.8619
H 2.9508 -0.7742 -0.2141
C -0.6684 1.2483 1.0875

Rotational constants (GHz): 1.618, 0.936, 0.785

## CC(=O)OC[C@@H](O)[C@H](O)C#N, C6H9NO4

20
CC(=O)OC[C@@H](O)[C@H](O)C#N C6H9NO4
H 1.9224 0.2858 -0.2545
H 0.0909 1.0541 -1.4543
C 1.1421 -2.7336 -0.1018
O 0.8535 1.6103 0.6899
H -1.5729 0.5437 -1.8051
H -1.9005 2.5190 1.9691
H -1.1753 -1.6486 -0.7963
H 0.5777 -0.9869 0.8655
O -1.2121 0.8956 0.1536
H -0.2831 2.6753 2.7159
O 0.0181 -1.4077 -2.4098
C -0.9686 2.0118 2.2019
C -0.3265 -1.0345 -1.0985
C -0.3240 1.5057 0.9502
H 0.9219 -1.1059 -2.5574
C -0.7374 0.4320 -1.1219
O 1.9981 -0.6155 -0.5989
N 1.3319 -3.8716 -0.0433
C 0.8465 -1.2929 -0.1483
H -1.2027 1.1638 2.8440

Rotational constants (GHz): 1.881, 0.686, 0.616

## CC(=O)OC[C@@H](O)[C@@H](O)C(C)C, C8H16O4

28
CC(=O)OC[C@@H](O)[C@@H](O)C(C)C C8H16O4
H -1.4371 0.9635 -3.4408
O 1.1878 -0.8443 -0.6144
C 2.3390 1.3909 0.6841
C 0.8957 0.9631 0.9245
C 0.4689 1.3497 2.3377
O -1.4695 0.1996 -1.0702
H 1.0573 0.8021 3.0765
C -0.6603 -1.0989 0.9199
O -1.5615 -1.8666 -1.9435
O -0.6539 -2.4760 0.5775
H 1.3984 -1.0507 1.4234
H -0.8840 -1.0526 1.9888
H 0.6397 2.4130 2.5026
H 0.1104 0.1276 -3.3113
H 3.0031 0.8964 1.3961
C 0.7500 -0.5356 0.7021
H -1.0474 -2.5499 -0.3036
H -1.2242 -0.6505 -4.1848
H -0.5841 1.1515 2.5348
C -0.9697 -0.0119 -3.3466
H 2.6657 1.1324 -0.3195
H 2.4437 2.4671 0.8208
H 1.1104 -1.8000 -0.6961
H -2.0188 0.5642 0.8113
C -1.3711 -0.6769 -2.0699
H 0.2578 1.4743 0.1994
H -2.6658 -0.9567 0.1668
C -1.7803 -0.3248 0.2343

Rotational constants (GHz): 1.353, 0.668, 0.590

## CC(=O)OC[C@@H](O)[C@@H](O)[Si](C)(C)C, C8H18O4Si

31
CC(=O)OC[C@@H](O)[C@@H](O)[Si](C)(C)C C8H18O4Si
C -0.1514 2.1874 1.1607
H 2.6039 -0.6193 -3.1937
O -1.1448 0.7581 -1.2265
H 0.1952 -2.6170 -3.2335
H -1.0624 -2.4644 -2.0059
C -2.0392 1.1046 2.1162
H -2.5132 1.1217 4.1864
Si 0.8718 -1.0173 -1.4723
H 1.5473 0.7825 -3.0288
H -3.5643 0.0903 3.1850
C -2.5476 0.4259 3.3508
H 0.5044 2.9189 1.6247
C 0.6668 1.2357 0.3100
H 2.8144 0.4798 -1.8316
O -2.6920 1.3015 1.1192
C 2.0716 0.0036 -2.4731
O -0.7589 1.4793 2.2628
H 1.1536 1.8415 -0.4568
H -0.6530 -0.4548 0.3932
H -0.8668 -1.1996 -3.2146
H -1.9067 -0.4179 3.5971
C -0.1634 0.1552 -0.3830
C -0.3262 -1.9081 -2.5885
O 1.7121 0.6587 1.0791
H -1.8630 1.0648 -0.6593
C 1.7889 -2.2573 -0.4182
H -0.9203 2.6848 0.5762
H 2.5452 -1.7679 0.1937
H 1.3069 0.2228 1.8342
H 2.2838 -2.9991 -1.0479
H 1.1072 -2.7942 0.2443

Rotational constants (GHz): 1.117, 0.406, 0.379